# Computed effects of one substituent (isolated molecules)

## Length of the C-C bond

substituent: molecule; length of the C-C bond (Å)
- chloro: O=C(CBr)OCCl; 1.501
- acetyl: CC(=O)COC(=O)CBr; 1.501
- acetoxy: CC(=O)OCOC(=O)CBr; 1.502
- 4-pyridyl: O=C(CBr)OCc1ccncc1; 1.503
- methylthio: CSCOC(=O)CBr; 1.504
- methyl: CCOC(=O)CBr; 1.505
- phenyl: O=C(CBr)OCc1ccccc1; 1.505
- dimethylamino: CN(C)COC(=O)CBr; 1.507

## Length of the C-S bond

substituent: molecule; length of the C-S bond (Å)
- methoxycarbonyl: COC(=O)CNS(=O)(=O)COC(C)=O; 1.796
- cyclopropyl: CC(=O)OCS(=O)(=O)NCC1CC1; 1.797
- trifluoromethyl: CC(=O)OCS(=O)(=O)NCC(F)(F)F; 1.811
- nitro: CC(=O)OCS(=O)(=O)NC[N+](=O)[O-]; 1.811
- methyl: CCNS(=O)(=O)COC(C)=O; 1.812
- ethyl: CCCNS(=O)(=O)COC(C)=O; 1.813
- H: CNS(=O)(=O)COC(C)=O; 1.814
- methoxy: COCNS(=O)(=O)COC(C)=O; 1.815

## Length of the O-Si bond

substituent: molecule; length of the O-Si bond (Å)
- H: CO[SiH2][N+](=O)[O-]; 1.604
- 4-fluorophenyl: O=[N+]([O-])[SiH2]OCc1ccc(F)cc1; 1.607
- difluoromethyl: O=[N+]([O-])[SiH2]OCC(F)F; 1.615
- phenoxy: O=[N+]([O-])[SiH2]OCOc1ccccc1; 1.618
- bromo: O=[N+]([O-])[SiH2]OCBr; 1.620
- aminomethyl: NCCO[SiH2][N+](=O)[O-]; 1.626
- nitro: O=[N+]([O-])CO[SiH2][N+](=O)[O-]; 1.631